Tautomers (computed, gas phase, 298.15 K, machine-learned potential, ±0.018 eV)

tautomer A	tautomer B	ΔH (A to B) (eV)	ΔG (A to B) (eV)	B at equilibrium (%)
CC=C1NC=CC=C1O	CCc1ncccc1O	-0.891	-0.871	>99
C=CC1NC=CCC1=O	CCc1ncccc1O	-1.275	-1.258	>99
C=CC1NC=CC=C1O	CCc1ncccc1O	-1.557	-1.546	>99
CCC1=NC=CCC1=O	CCc1ncccc1O	-0.829	-0.797	>99